# Computed proton affinities (isolated molecules, 298.15 K, ±0.6 kcal/mol)

## N#Cc1ccc(C(N)=O)cc1

ion formed,atom,proton affinity (kcal/mol)
N#Cc1ccc(C(N)=[OH+])cc1,O,203.9
[NH+]#Cc1ccc(C(N)=O)cc1,N,191.7

## Cc1ccc(COCC(F)(F)F)cc1

ion formed,atom,proton affinity (kcal/mol)
Cc1ccc(C[OH+]CC(F)(F)F)cc1,O,191.1

## CC(C)COC(=O)C(O)N(C)C

ion formed,atom,proton affinity (kcal/mol)
CC(C)COC(=O)C(O)[NH+](C)C,N,226.5

## N#Cc1ccc(CC(C(=O)O)C(F)(F)F)cc1

ion formed,atom,proton affinity (kcal/mol)
[NH+]#Cc1ccc(CC(C(=O)O)C(F)(F)F)cc1,N,195.0
N#Cc1ccc(CC(C(O)=[OH+])C(F)(F)F)cc1,O,182.7